# Electron affinities of radicals (computed, gas phase, 298.15 K, ±2 kJ/mol)

| radical | anion | electron affinity (kJ/mol) |
| --- | --- | --- |
| C#Cc1oc(-c2ccccc2)cc1NC([CH2])=O | C#Cc1oc(-c2ccccc2)cc1NC([CH2-])=O | 204.3 |
| C#Cc1oc(Cl)cc1OC([CH2])=O | C#Cc1oc(Cl)cc1OC([CH2-])=O | 239.5 |
| C#Cc1cc(OC([CH2])=O)oc1C#C | C#Cc1cc(OC([CH2-])=O)oc1C#C | 250.8 |
| C#Cc1oc(-c2ccccc2)cc1[N]C(C)=O | C#Cc1oc(-c2ccccc2)cc1[N-]C(C)=O | 265.5 |
| [C]#Cc1oc(-c2ccccc2)cc1NC(C)=O | [C-]#Cc1oc(-c2ccccc2)cc1NC(C)=O | 296.9 |
| [C]#Cc1cc(OC(C)=O)oc1C#C | [C-]#Cc1cc(OC(C)=O)oc1C#C | 311.8 |
| [C]#Cc1oc(OC(C)=O)cc1C#C | [C-]#Cc1oc(OC(C)=O)cc1C#C | 314.1 |
| C#Cc1cc([N+](=O)[O-])oc1[S] | C#Cc1cc([N+](=O)[O-])oc1[S-] | 320.1 |
| [C]#Cc1oc(Cl)cc1OC(C)=O | [C-]#Cc1oc(Cl)cc1OC(C)=O | 321.7 |
| [C]#Cc1cc(OC)c(C=O)o1 | [C-]#Cc1cc(OC)c(C=O)o1 | 349.0 |
| [C]#Cc1oc(C(=O)O)cc1-c1ccccc1 | [C-]#Cc1oc(C(=O)O)cc1-c1ccccc1 | 358.7 |
| [C]#Cc1cc([N+](=O)[O-])oc1S | [C-]#Cc1cc([N+](=O)[O-])oc1S | 368.8 |
| C#Cc1oc(C([O])=O)cc1-c1ccccc1 | C#Cc1oc(C(=O)[O-])cc1-c1ccccc1 | 378.9 |